**Computed enthalpies of homolysis of CCC1CCC(N)CC1 (gas phase, 298.15 K, ±0.5 kcal/mol)**

{"bond": "C-C", "radicals_formed": "[CH3] + [CH2]C1CCC(N)CC1", "enthalpy_of_homolysis_kcal_per_mol": 89.1}
{"bond": "C-C", "radicals_formed": "[CH2]C + NC1CC[CH]CC1", "enthalpy_of_homolysis_kcal_per_mol": 87.9}
{"bond": "C-N", "radicals_formed": "CCC1CC[CH]CC1 + [NH2]", "enthalpy_of_homolysis_kcal_per_mol": 86.8}
{"bond": "C-H", "radicals_formed": "[CH2]CC1CCC(N)CC1 + [H]", "enthalpy_of_homolysis_kcal_per_mol": 100.9}
{"bond": "C-H", "radicals_formed": "C[CH]C1CCC(N)CC1 + [H]", "enthalpy_of_homolysis_kcal_per_mol": 98.7}
{"bond": "C-H", "radicals_formed": "CC[C]1CCC(N)CC1 + [H]", "enthalpy_of_homolysis_kcal_per_mol": 97.7}
{"bond": "C-H", "radicals_formed": "CCC1[CH]CC(N)CC1 + [H]", "enthalpy_of_homolysis_kcal_per_mol": 99.1}
{"bond": "C-H", "radicals_formed": "CCC1C[CH]C(N)CC1 + [H]", "enthalpy_of_homolysis_kcal_per_mol": 99.6}
{"bond": "C-H", "radicals_formed": "CCC1CC[C](N)CC1 + [H]", "enthalpy_of_homolysis_kcal_per_mol": 91.2}
{"bond": "N-H", "radicals_formed": "CCC1CCC([NH])CC1 + [H]", "enthalpy_of_homolysis_kcal_per_mol": 100.6}